Calculated electron affinities of radicals (isolated molecules, 298.15 K, ±0.5 kcal/mol)

radical: anion, electron affinity (kcal/mol)
[NH]Cc1nc(-c2ccccc2)co1: [NH-]Cc1nc(-c2ccccc2)co1, 28.0
COC(=O)COC=C[CH]C(=O)O: COC(=O)COC=C[CH-]C(=O)O, 38.3
CSC(=O)C[CH]C#N: CSC(=O)C[CH-]C#N, 41.5
[NH]c1cncc(Cl)c1: [NH-]c1cncc(Cl)c1, 51.5
CS(=O)(=O)c1cccc(NC(=O)[CH]S)c1: CS(=O)(=O)c1cccc(NC(=O)[CH-]S)c1, 53.1
COC(=O)[CH]OC=CCC(=O)O: COC(=O)[CH-]OC=CCC(=O)O, 54.9
[CH2]S(=O)(=O)c1cccc(NC(=O)CS)c1: [CH2-]S(=O)(=O)c1cccc(NC(=O)CS)c1, 57.9
CSC(=O)[CH]CC#N: CSC(=O)[CH-]CC#N, 58.5
O=CN1CCC([N+](=O)[O-])[CH]C1=O: O=CN1CCC([N+](=O)[O-])[CH-]C1=O, 69.3
CS(=O)(=O)c1cccc(NC(=O)C[S])c1: CS(=O)(=O)c1cccc(NC(=O)C[S-])c1, 72.2
CS(=O)(=O)c1cccc([N]C(=O)CS)c1: CS(=O)(=O)c1cccc([N-]C(=O)CS)c1, 80.1
CC(C)COC(=O)[N]C[N+](=O)[O-]: CC(C)COC(=O)[N-]C[N+](=O)[O-], 81.7
COC(=O)COC=CCC([O])=O: COC(=O)COC=CCC(=O)[O-], 84.5
CC(C1=C(Cl)[N]N=N1)C1CCCCS1: CC(c1nn[n-]c1Cl)C1CCCCS1, 85.8
COB([O])c1nnno1: COB([O-])c1nnno1, 95.9